Bond dissociation enthalpy by substituent (calculated, gas phase, 298.15 K, from a machine-learned potential, ±2 kJ/mol):

| substituent | molecule | product | bond dissociation enthalpy (kJ/mol) |
| --- | --- | --- | --- |
| hydroxymethyl | O=C(O)CCC(=O)C(=O)CCO | [CH2]CC(=O)O + O=[C]C(=O)CCO | 352.5 |
| propargyl | C#CCCC(=O)C(=O)CCC(=O)O | C#CCCC(=O)[C]=O + [CH2]CC(=O)O | 355.8 |
| methyl | CCC(=O)C(=O)CCC(=O)O | CCC(=O)[C]=O + [CH2]CC(=O)O | 356.3 |
| methylsulfonyl | CS(=O)(=O)CC(=O)C(=O)CCC(=O)O | CS(=O)(=O)CC(=O)[C]=O + [CH2]CC(=O)O | 356.5 |
| H | CC(=O)C(=O)CCC(=O)O | CC(=O)[C]=O + [CH2]CC(=O)O | 356.7 |
| acetamido | CC(=O)NCC(=O)C(=O)CCC(=O)O | CC(=O)NCC(=O)[C]=O + [CH2]CC(=O)O | 362.7 |

| substituent | molecule | product | bond dissociation enthalpy (kJ/mol) |
| --- | --- | --- | --- |
| dimethylamino | CN(C)c1nccc(-c2ccccc2)n1 | CN(C)c1n[c]cc(-c2ccccc2)n1 + [H] | 443.3 |
| tert-butyl | CC(C)(C)c1nccc(-c2ccccc2)n1 | CC(C)(C)c1n[c]cc(-c2ccccc2)n1 + [H] | 443.6 |
| isopropyl | CC(C)c1nccc(-c2ccccc2)n1 | CC(C)c1n[c]cc(-c2ccccc2)n1 + [H] | 444.6 |
| cyclopropyl | c1ccc(-c2ccnc(C3CC3)n2)cc1 | [c]1cc(-c2ccccc2)nc(C2CC2)n1 + [H] | 445.1 |
| ethyl | CCc1nccc(-c2ccccc2)n1 | CCc1n[c]cc(-c2ccccc2)n1 + [H] | 445.4 |
| methylthio | CSc1nccc(-c2ccccc2)n1 | CSc1n[c]cc(-c2ccccc2)n1 + [H] | 447.1 |
| methoxy | COc1nccc(-c2ccccc2)n1 | COc1n[c]cc(-c2ccccc2)n1 + [H] | 447.3 |
| H | c1ccc(-c2ccncn2)cc1 | [c]1cc(-c2ccccc2)ncn1 + [H] | 447.4 |
| ethynyl | C#Cc1nccc(-c2ccccc2)n1 | C#Cc1n[c]cc(-c2ccccc2)n1 + [H] | 448.1 |
| acetamido | CC(=O)Nc1nccc(-c2ccccc2)n1 | CC(=O)Nc1n[c]cc(-c2ccccc2)n1 + [H] | 448.6 |
| formyl | O=Cc1nccc(-c2ccccc2)n1 | O=Cc1n[c]cc(-c2ccccc2)n1 + [H] | 449.8 |
| hydroxy | Oc1nccc(-c2ccccc2)n1 | Oc1n[c]cc(-c2ccccc2)n1 + [H] | 450.3 |
| chloro | Clc1nccc(-c2ccccc2)n1 | Clc1n[c]cc(-c2ccccc2)n1 + [H] | 450.5 |
| trifluoromethyl | FC(F)(F)c1nccc(-c2ccccc2)n1 | FC(F)(F)c1n[c]cc(-c2ccccc2)n1 + [H] | 451.8 |
| nitro | O=[N+]([O-])c1nccc(-c2ccccc2)n1 | O=[N+]([O-])c1n[c]cc(-c2ccccc2)n1 + [H] | 454.6 |